**Conformers of CSCc1ccoc1, computed (isolated molecules, atoms numbered as in the SMILES, hydrogens last, ±0.4 kJ/mol)**

conformer: shape | ΔE (kJ/mol)
1: C1-S2-C3-C4 -61°; S2-C3-C4-C5 -63° | 0.00
2: C1-S2-C3-C4 173°; S2-C3-C4-C5 -67° | 5.63
3: C1-S2-C3-C4 59°; S2-C3-C4-C5 -107° | 6.04